Calculated acidities (gas phase, 298.15 K, from a machine-learned potential, ±2 kJ/mol)

NC(CCO)Cc1ccccc1

| ion formed | atom | deprotonation enthalpy (kJ/mol) |
| --- | --- | --- |
| NC(CC[O-])Cc1ccccc1 | O | 1545.2 |
| [NH-]C(CCO)Cc1ccccc1 | N | 1571.7 |

NC(CCc1ccccc1)Cc1ccccc1

| ion formed | atom | deprotonation enthalpy (kJ/mol) |
| --- | --- | --- |
| [NH-]C(CCc1ccccc1)Cc1ccccc1 | N | 1611.1 |

NC(CCl)CC(=O)O

| ion formed | atom | deprotonation enthalpy (kJ/mol) |
| --- | --- | --- |
| NC(CCl)CC(=O)[O-] | O | 1409.3 |
| NC([CH-]C(=O)O)CCl | C | 1498.8 |